Computed vibrations (gas phase, harmonic)

**O=C1NC(=O)[C@H](Oc2ccccc2)[C@@H]1[C@@H]1CO1, C12H11NO4**

Vibrational wavenumbers, cm⁻¹: 20, 41, 49, 66, 106, 137, 154, 175, 219, 264, 297, 331, 410, 419, 421, 463, 512, 564, 581, 620, 629, 645, 676, 703, 746, 761, 771, 836, 839, 856, 877, 899, 912, 943, 975, 981, 1000, 1009, 1022, 1049, 1093, 1103, 1124, 1152, 1164, 1171, 1184, 1198, 1214, 1244, 1265, 1285, 1298, 1311, 1325, 1356, 1361, 1373, 1382, 1463, 1492, 1533, 1538, 1641, 1650, 1806, 1849, 3055, 3102, 3121, 3177, 3186, 3194, 3205, 3213, 3219, 3220, 3621
Zero-point energy: 135.6 kcal/mol
Entropy at 298.15 K (vibrations below 60 cm^-1 counted as 60): 503.3 J/(mol K)
Rotational constants (GHz): 0.791, 0.323, 0.253

**O=C1NC(=O)[C@H](S)[C@H]1[C@H]1CO1, C6H7NO3S**

Vibrational wavenumbers, cm⁻¹: 38, 85, 134, 138, 162, 192, 249, 290, 357, 420, 494, 548, 617, 625, 652, 658, 741, 806, 850, 881, 892, 919, 960, 1000, 1052, 1106, 1152, 1173, 1177, 1201, 1206, 1266, 1282, 1302, 1347, 1376, 1380, 1438, 1540, 1807, 1850, 2700, 3048, 3081, 3115, 3161, 3214, 3621
Zero-point energy: 81.9 kcal/mol
Entropy at 298.15 K (vibrations below 60 cm^-1 counted as 60): 420.1 J/(mol K)
Rotational constants (GHz): 1.151, 0.946, 0.633

**O=C1NC(=O)[C@H](S)[C@H]1[C@@H]1CO1, C6H7NO3S**

Vibrational wavenumbers, cm⁻¹: 17, 66, 138, 143, 162, 219, 262, 269, 386, 390, 516, 538, 601, 636, 663, 686, 748, 792, 848, 882, 886, 925, 966, 974, 1086, 1105, 1122, 1175, 1182, 1203, 1213, 1260, 1284, 1303, 1347, 1377, 1384, 1438, 1534, 1802, 1846, 2699, 3062, 3093, 3125, 3133, 3239, 3621
Zero-point energy: 82.0 kcal/mol
Entropy at 298.15 K (vibrations below 60 cm^-1 counted as 60): 420.3 J/(mol K)
Rotational constants (GHz): 1.442, 0.772, 0.642

**O=C1NC(=O)[C@H](c2ccccc2)[C@@H]1[C@H]1CO1, C12H11NO3**

Vibrational wavenumbers, cm⁻¹: 35, 40, 73, 93, 136, 151, 183, 221, 275, 284, 387, 401, 410, 454, 494, 546, 599, 626, 637, 647, 677, 709, 729, 757, 773, 787, 841, 857, 895, 920, 928, 946, 960, 987, 1008, 1020, 1049, 1056, 1098, 1104, 1109, 1172, 1174, 1182, 1196, 1206, 1221, 1234, 1264, 1303, 1313, 1332, 1353, 1363, 1378, 1384, 1434, 1490, 1533, 1536, 1634, 1655, 1800, 1844, 3043, 3086, 3128, 3144, 3168, 3185, 3193, 3201, 3210, 3233, 3625
Zero-point energy: 133.1 kcal/mol
Entropy at 298.15 K (vibrations below 60 cm^-1 counted as 60): 476.2 J/(mol K)
Rotational constants (GHz): 0.962, 0.418, 0.357

**O=C1NC(=O)[C@H](c2ccccc2)[C@@H]1[C@@H]1CO1, C12H11NO3**

Vibrational wavenumbers, cm⁻¹: 29, 35, 61, 81, 131, 146, 161, 225, 272, 297, 317, 407, 410, 444, 493, 535, 583, 627, 632, 652, 677, 706, 717, 736, 792, 808, 855, 858, 888, 912, 932, 948, 965, 987, 1008, 1020, 1046, 1059, 1097, 1107, 1150, 1163, 1175, 1178, 1209, 1212, 1216, 1229, 1265, 1293, 1303, 1312, 1338, 1358, 1373, 1376, 1461, 1488, 1535, 1537, 1633, 1653, 1802, 1843, 3052, 3098, 3122, 3150, 3176, 3180, 3191, 3200, 3210, 3220, 3621
Zero-point energy: 132.9 kcal/mol
Entropy at 298.15 K (vibrations below 60 cm^-1 counted as 60): 482.1 J/(mol K)
Rotational constants (GHz): 0.709, 0.505, 0.354

**O=C1NC(=O)[C@H](c2cccs2)[C@H]1[C@H]1CO1, C10H9NO3S**

Vibrational wavenumbers, cm⁻¹: 21, 34, 75, 85, 116, 133, 162, 214, 272, 306, 350, 438, 459, 503, 551, 578, 601, 631, 637, 652, 662, 711, 744, 752, 796, 813, 843, 875, 896, 910, 918, 938, 1000, 1036, 1062, 1100, 1105, 1148, 1171, 1175, 1189, 1204, 1222, 1250, 1278, 1288, 1320, 1345, 1370, 1379, 1410, 1438, 1485, 1539, 1584, 1807, 1849, 3042, 3050, 3116, 3158, 3210, 3214, 3228, 3257, 3619
Zero-point energy: 112.0 kcal/mol
Entropy at 298.15 K (vibrations below 60 cm^-1 counted as 60): 476.9 J/(mol K)
Rotational constants (GHz): 0.831, 0.436, 0.361